# Conformers, computed (isolated molecules, atoms numbered as in the SMILES, hydrogens last, ±0.4 kJ/mol)

## CC#CC[C@@H](C#N)C=O

conformer: shape, energy above the lowest (kJ/mol)
1: C3-C4-C5-C6 63°; C4-C5-C8-O9 13°, 0.0
2: C3-C4-C5-C6 -57°; C4-C5-C8-O9 33°, 1.8
3: C3-C4-C5-C6 -180°; C4-C5-C8-O9 121°, 2.3
4: C3-C4-C5-C6 -66°; C4-C5-C8-O9 -136°, 5.8
5: C3-C4-C5-C6 64°; C4-C5-C8-O9 -121°, 7.8

## CC#CC[C@@H](C=O)C(F)F

1: C3-C4-C5-C6 174°; C4-C5-C6-O7 -13°; C4-C5-C8-F9 -69°, 0.0
2: C3-C4-C5-C6 64°; C4-C5-C6-O7 147°; C4-C5-C8-F9 -52°, 2.7
3: C3-C4-C5-C6 -63°; C4-C5-C6-O7 119°; C4-C5-C8-F9 51°, 3.9
4: C3-C4-C5-C6 58°; C4-C5-C6-O7 93°; C4-C5-C8-F9 55°, 4.9

## CC#CC[C@@H](C=O)[Si](C)(C)C

1: C3-C4-C5-C6 178°; C4-C5-C6-O7 20°; C4-C5-Si8-C9 86°, 0.0
2: C3-C4-C5-C6 177°; C4-C5-C6-O7 21°; C4-C5-Si8-C9 -155°, 0.2
3: C3-C4-C5-C6 -65°; C4-C5-C6-O7 -154°; C4-C5-Si8-C9 -85°, 2.8
4: C3-C4-C5-C6 60°; C4-C5-C6-O7 -154°; C4-C5-Si8-C9 -69°, 4.4
5: C3-C4-C5-C6 169°; C4-C5-C6-O7 -150°; C4-C5-Si8-C9 -178°, 8.7

## CC#CC[C@@H](Cl)C=O

1: C3-C4-C5-Cl6 180°; C4-C5-C7-O8 122°, 0.0
2: C3-C4-C5-Cl6 66°; C4-C5-C7-O8 11°, 0.6
3: C3-C4-C5-Cl6 169°; C4-C5-C7-O8 -5°, 1.6
4: C3-C4-C5-Cl6 -65°; C4-C5-C7-O8 92°, 2.0
5: C3-C4-C5-Cl6 63°; C4-C5-C7-O8 98°, 3.5

## CC#CC[C@@H](N)C=O

1: C3-C4-C5-N6 -64°; C4-C5-N6-H15 168°; C4-C5-C7-O8 -132°, 0.0
2: C3-C4-C5-N6 174°; C4-C5-N6-H15 145°; C4-C5-C7-O8 -135°, 2.3
3: C3-C4-C5-N6 59°; C4-C5-N6-H15 -64°; C4-C5-C7-O8 8°, 2.4
4: C3-C4-C5-N6 -53°; C4-C5-N6-H15 -72°; C4-C5-C7-O8 26°, 3.5
5: C3-C4-C5-N6 60°; C4-C5-N6-H15 -50°; C4-C5-C7-O8 101°, 4.3

## CC#CC[C@@H]([SiH3])C=O

1: C3-C4-C5-Si6 55°; C4-C5-C7-O8 -14°, 0.0
2: C3-C4-C5-Si6 166°; C4-C5-C7-O8 -22°, 4.0
3: C3-C4-C5-Si6 -54°; C4-C5-C7-O8 151°, 5.0
4: C3-C4-C5-Si6 -59°; C4-C5-C7-O8 -158°, 7.2
5: C3-C4-C5-Si6 55°; C4-C5-C7-O8 144°, 7.8